Reaction thermochemistry, calculated (gas phase, 298.15 K, from a machine-learned potential, ±0.8 kcal/mol)

reaction,heat of reaction (kcal/mol),Gibbs energy of reaction (kcal/mol)
O=C1CCCC1C1CC1 + [H][H] ⇌ OC1CCCC1C1CC1,-12.7,-4.1
O=C1CCCC1C1CC1 + [H][H] ⇌ CCCC1CCCC1=O,-36.6,-28.6
O=C1CCCC1C1CC1 + NO ⇌ ON=C1CCCC1C1CC1 + O,-10.6,-8.4
O=C1CCCC1C1CC1 + C#N ⇌ N#CC1(O)CCCC1C1CC1,-11.2,0.1
CN(C)C1CCCCC1S(C)(=O)=O + ClCl ⇌ CN(C)C1CCC(Cl)CC1S(C)(=O)=O + Cl,-26.5,-25.6
CN(C)C1CCCCC1S(C)(=O)=O + ClCl ⇌ CN(C)C1(Cl)CCCCC1S(C)(=O)=O + Cl,-32.1,-30.3
CP(C)C1CCC2CCCC2NC1 + ClCl ⇌ CP(C)C1CCC2C(Cl)CCC2NC1 + Cl,-31.0,-30.3
CP(C)C1CCC2CCCC2NC1 + ClCl ⇌ CP(C)C1CCC2CCC(Cl)C2NC1 + Cl,-31.3,-30.6
C=CCCN(C)C(=O)CCN + Br ⇌ CN(CCCCBr)C(=O)CCN,-16.3,-5.6
C=CCCN(C)C(=O)CCN + Cl ⇌ CC(Cl)CCN(C)C(=O)CCN,-19.0,-7.8
C=CCCN(C)C(=O)CCN + Br ⇌ CC(Br)CCN(C)C(=O)CCN,-18.9,-7.3
C=CCCN(C)C(=O)CCN + O ⇌ CC(O)CCN(C)C(=O)CCN,-14.3,-2.8
CC(=O)Oc1nc2ccc(S)cc2[nH]1 + ClCl ⇌ O=C(CCl)Oc1nc2ccc(S)cc2[nH]1 + Cl,-21.8,-21.0
CC(=O)Oc1nc2ccc(S)cc2[nH]1 + C ⇌ CC + O=COc1nc2ccc(S)cc2[nH]1,11.2,10.9
CC(=O)Oc1nc2ccc(S)cc2[nH]1 + ClCl ⇌ CC(=O)Oc1nc2cc(Cl)c(S)cc2[nH]1 + Cl,-28.5,-27.8
CC(=O)Oc1nc2ccc(S)cc2[nH]1 + O[N+](=O)[O-] ⇌ CC(=O)Oc1nc2cc([N+](=O)[O-])c(S)cc2[nH]1 + O,-27.3,-25.0
c1ccc(CCSSCc2ccncc2)cc1 + ClCl ⇌ Clc1ccc(CCSSCc2ccncc2)cc1 + Cl,-29.7,-28.8
c1ccc(CCSSCc2ccncc2)cc1 + C ⇌ CCc1ccccc1 + CSSCc1ccncc1,5.2,1.2
c1ccc(CCSSCc2ccncc2)cc1 + O[N+](=O)[O-] ⇌ O=[N+]([O-])c1ccc(CCSSCc2ccncc2)cc1 + O,-30.8,-29.4
c1ccc(CCSSCc2ccncc2)cc1 + ClCl ⇌ Clc1cccc(CCSSCc2ccncc2)c1 + Cl,-30.1,-29.3